## Electron affinities of radicals (calculated, gas phase, 298.15 K, ±1.8 kJ/mol)

| radical | anion | electron affinity (kJ/mol) |
| --- | --- | --- |
| [NH]CCC(=N)CCl | N=C(CCl)CC[NH-] | 133.7 |